## Reaction thermochemistry (computed, isolated molecules, 298.15 K, ±0.02 to 0.05 eV)

| reaction | type | heat of reaction (eV) |
| --- | --- | --- |
| CC(=O)OCSCC(F)(F)F + OO -> CC(=O)OCS(=O)CC(F)(F)F + O | oxidation of the sulfur atom with hydrogen peroxide | -1.918 |
| CC(=O)OCSCC(F)(F)F + O -> CC(=O)O + OCSCC(F)(F)F | hydrolysis of the C(=O)-O bond | 0.101 |
| CC(=O)OCSCC(F)(F)F + C -> CC(F)(F)F + CSCOC(C)=O | exchange of groups with methane | 0.012 |
| CC(=O)OCSCC(F)(F)F + ClCl -> CC(=O)OC(Cl)SCC(F)(F)F + Cl | chlorination of a saturated carbon | -1.092 |
| CC(=O)OCSCC(F)(F)F + C -> CC + O=COCSCC(F)(F)F | exchange of groups with methane | 0.453 |
| CC(=O)OCSCC(F)(F)F + ClCl -> CC(=O)OCSC(Cl)C(F)(F)F + Cl | chlorination of a saturated carbon | -0.974 |
| CN(C)C1CC(C(F)(F)F)OC1=O + C -> CC1CC(N(C)C)C(=O)O1 + FC(F)F | exchange of groups with methane | 0.155 |
| CN(C)C1CC(C(F)(F)F)OC1=O + ClCl -> CN(C)C1C(=O)OC(C(F)(F)F)C1Cl + Cl | chlorination of a saturated carbon | -1.115 |
| CN(C)C1CC(C(F)(F)F)OC1=O + ClCl -> CN(C)C1CC(Cl)(C(F)(F)F)OC1=O + Cl | chlorination of a saturated carbon | -1.199 |
| COC(=O)C1c2sncc2OC(C(N)=O)N1C(F)(F)F + C -> COC(=O)C1c2sncc2OC(C)N1C(F)(F)F + NC=O | exchange of groups with methane | 0.215 |
| COC(=O)C1c2sncc2OC(C(N)=O)N1C(F)(F)F + ClCl -> COC(=O)C1c2sncc2OC(Cl)(C(N)=O)N1C(F)(F)F + Cl | chlorination of a saturated carbon | -0.921 |
| COC(=O)C1c2sncc2OC(C(N)=O)N1C(F)(F)F + C -> CC1c2sncc2OC(C(N)=O)N1C(F)(F)F + COC=O | exchange of groups with methane | 0.317 |
| COC(=O)C1c2sncc2OC(C(N)=O)N1C(F)(F)F + ClCl -> NC(=O)C1Oc2cnsc2C(C(=O)OCCl)N1C(F)(F)F + Cl | chlorination of a saturated carbon | -1.097 |
| COC(=O)C1c2sncc2OC(C(N)=O)N1C(F)(F)F + O -> COC(=O)C1c2sncc2OC(C(=O)O)N1C(F)(F)F + N | hydrolysis of the C(=O)-N bond | 0.308 |
| COC(=O)C1c2sncc2OC(C(N)=O)N1C(F)(F)F + ClCl -> COC(=O)C1c2snc(Cl)c2OC(C(N)=O)N1C(F)(F)F + Cl | chlorination of the aromatic ring | -1.217 |
| COC(=O)C1c2sncc2OC(C(N)=O)N1C(F)(F)F + O -> CO + NC(=O)C1Oc2cnsc2C(C(=O)O)N1C(F)(F)F | hydrolysis of the C(=O)-O bond | 0.272 |
| COC(=O)C1c2sncc2OC(C(N)=O)N1C(F)(F)F + O[N+](=O)[O-] -> COC(=O)C1c2snc([N+](=O)[O-])c2OC(C(N)=O)N1C(F)(F)F + O | nitration of the aromatic ring with nitric acid | -0.861 |
| C(=CC12CCCC1CNC2)Oc1nnsn1 + Cl -> ClC(CC12CCCC1CNC2)Oc1nnsn1 | addition of hydrogen chloride to the C=C bond | -0.656 |
| C(=CC12CCCC1CNC2)Oc1nnsn1 + C -> C=COc1nnsn1 + CC12CCCC1CNC2 | exchange of groups with methane | 0.162 |
| C(=CC12CCCC1CNC2)Oc1nnsn1 + Br -> BrC(CC12CCCC1CNC2)Oc1nnsn1 | addition of hydrogen bromide to the C=C bond | -0.713 |
| C(=CC12CCCC1CNC2)Oc1nnsn1 + O -> OC(COc1nnsn1)C12CCCC1CNC2 | addition of water to the C=C bond | -0.546 |
| C(=CC12CCCC1CNC2)Oc1nnsn1 + ClCl -> ClC1NCC2(C=COc3nnsn3)CCCC12 + Cl | chlorination of a saturated carbon | -1.606 |
| C(=CC12CCCC1CNC2)Oc1nnsn1 + ClCl -> ClC1CC2CNCC2(C=COc2nnsn2)C1 + Cl | chlorination of a saturated carbon | -1.351 |
| C(=CC12CCCC1CNC2)Oc1nnsn1 + O -> OC(CC12CCCC1CNC2)Oc1nnsn1 | addition of water to the C=C bond | -0.807 |
| C(=CC12CCCC1CNC2)Oc1nnsn1 + Cl -> ClC(COc1nnsn1)C12CCCC1CNC2 | addition of hydrogen chloride to the C=C bond | -0.720 |
| CSCN(C)C(=O)CO -> CSCN(C)C(=O)C=O + [H][H] | loss of hydrogen from the alcohol | 1.079 |
| CSCN(C)C(=O)CO + C -> CO + CSCN(C)C(C)=O | exchange of groups with methane | 0.318 |
| CSCN(C)C(=O)CO + ClCl -> CN(CSCCl)C(=O)CO + Cl | chlorination of a saturated carbon | -1.067 |
| CSCN(C)C(=O)CO + ClCl -> CSCN(C)C(=O)C(O)Cl + Cl | chlorination of a saturated carbon | -1.395 |
| CSCN(C)C(=O)CO + OO -> CN(CS(C)=O)C(=O)CO + O | oxidation of the sulfur atom with hydrogen peroxide | -2.232 |
| CSCN(C)C(=O)CO + C -> CCO + CSCN(C)C=O | exchange of groups with methane | 0.351 |
| CSCN(C)C(=O)CO + O -> CNCSC + O=C(O)CO | hydrolysis of the C(=O)-N bond | 0.341 |
| COc1cccc(C(C)C)c1 + C -> CCC + COc1cccc(C)c1 | exchange of groups with methane | 0.167 |
| COc1cccc(C(C)C)c1 + ClCl -> COc1cccc(C(C)CCl)c1 + Cl | chlorination of a saturated carbon | -1.254 |
| COc1cccc(C(C)C)c1 + ClCl -> CC(C)c1cccc(OCCl)c1 + Cl | chlorination of a saturated carbon | -1.324 |
| COc1cccc(C(C)C)c1 + ClCl -> COc1cc(Cl)cc(C(C)C)c1 + Cl | chlorination of the aromatic ring | -1.297 |
| COc1cccc(C(C)C)c1 + C -> CC + CCc1cccc(OC)c1 | exchange of groups with methane | 0.167 |
| COc1cccc(C(C)C)c1 + O[N+](=O)[O-] -> COc1cc(C(C)C)ccc1[N+](=O)[O-] + O | nitration of the aromatic ring with nitric acid | -1.105 |
| COc1cccc(C(C)C)c1 + ClCl -> COc1ccc(Cl)c(C(C)C)c1 + Cl | chlorination of the aromatic ring | -1.245 |
| COc1cccc(C(C)C)c1 + O[N+](=O)[O-] -> COc1cc(C(C)C)cc([N+](=O)[O-])c1 + O | nitration of the aromatic ring with nitric acid | -1.372 |